Reaction enthalpies from bond strengths (computed, gas phase, 298.15 K, bond dissociation enthalpies in kcal/mol, from a machine-learned potential, ±0.5 kcal/mol)

CSN1C=CNC=C1 + F → CF + SN1C=CNC=C1
Broken: C-S in CSN1C=CNC=C1 51.6, F-H in F 136.3
Formed: C-F in CF 110.3, S-H in SN1C=CNC=C1 61.9
ΔH = 187.9 - 172.2 = 15.7 kcal/mol